## Bond lengths and angles, computed (isolated molecules, atoms numbered as in the SMILES, hydrogens last)

### CC(=O)CCOC(=N)Cc1ccncc1

| bond | length (Å) |
| --- | --- |
| C1-C2 | 1.503 |
| C2=O3 | 1.211 |
| C2-C4 | 1.518 |
| C4-C5 | 1.512 |
| C5-O6 | 1.435 |
| O6-C7 | 1.342 |
| C7=N8 | 1.270 |
| C7-C9 | 1.509 |
| C9-C10 | 1.508 |
| C10:C11 | 1.392 |
| C11:C12 | 1.389 |
| C12:N13 | 1.337 |
| N13:C14 | 1.335 |
| C14:C15 | 1.390 |
| C15:C10 | 1.391 |

| angle | value (degrees) |
| --- | --- |
| C1-C2-O3 | 122.3 |
| C1-C2-C4 | 116.2 |
| O3-C2-C4 | 121.5 |
| C2-C4-C5 | 112.6 |
| C4-C5-O6 | 109.9 |
| C5-O6-C7 | 117.0 |
| O6-C7-N8 | 122.2 |
| O6-C7-C9 | 109.6 |
| N8-C7-C9 | 128.2 |
| C7-C9-C10 | 109.4 |
| C9-C10-C11 | 121.4 |
| C9-C10-C15 | 121.1 |
| C11-C10-C15 | 117.4 |
| C10-C11-C12 | 119.0 |

### CC(=O)COC(=N)CC(C)(C)C

| bond | length (Å) |
| --- | --- |
| C1-C2 | 1.501 |
| C2=O3 | 1.210 |
| C2-C4 | 1.525 |
| C4-O5 | 1.415 |
| O5-C6 | 1.368 |
| C6=N7 | 1.268 |
| C6-C8 | 1.498 |
| C8-C9 | 1.543 |
| C9-C10 | 1.527 |
| C9-C11 | 1.526 |
| C9-C12 | 1.527 |

| angle | value (degrees) |
| --- | --- |
| C1-C2-O3 | 123.4 |
| C1-C2-C4 | 117.7 |
| O3-C2-C4 | 118.9 |
| C2-C4-O5 | 114.2 |
| C4-O5-C6 | 116.7 |
| O5-C6-N7 | 127.3 |
| O5-C6-C8 | 110.5 |
| N7-C6-C8 | 122.2 |
| C6-C8-C9 | 114.6 |
| C8-C9-C10 | 111.1 |
| C8-C9-C11 | 110.3 |
| C8-C9-C12 | 107.2 |
| C10-C9-C11 | 109.7 |
| C10-C9-C12 | 109.2 |

### CC(=O)COC(=N)CC(C)=O

| bond | length (Å) |
| --- | --- |
| C1-C2 | 1.501 |
| C2=O3 | 1.208 |
| C2-C4 | 1.521 |
| C4-O5 | 1.413 |
| O5-C6 | 1.351 |
| C6=N7 | 1.266 |
| C6-C8 | 1.506 |
| C8-C9 | 1.524 |
| C9-C10 | 1.500 |
| C9=O11 | 1.210 |

| angle | value (degrees) |
| --- | --- |
| C1-C2-O3 | 123.4 |
| C1-C2-C4 | 115.2 |
| O3-C2-C4 | 121.5 |
| C2-C4-O5 | 111.9 |
| C4-O5-C6 | 114.2 |
| O5-C6-N7 | 121.1 |
| O5-C6-C8 | 111.6 |
| N7-C6-C8 | 127.3 |
| C6-C8-C9 | 108.2 |
| C8-C9-C10 | 116.3 |
| C8-C9-O11 | 120.2 |
| C10-C9-O11 | 123.4 |

### CC(=O)COC(=N)CCCO

| bond | length (Å) |
| --- | --- |
| C1-C2 | 1.501 |
| C2=O3 | 1.209 |
| C2-C4 | 1.520 |
| C4-O5 | 1.408 |
| O5-C6 | 1.356 |
| C6=N7 | 1.268 |
| C6-C8 | 1.500 |
| C8-C9 | 1.533 |
| C9-C10 | 1.525 |
| C10-O11 | 1.415 |

| angle | value (degrees) |
| --- | --- |
| C1-C2-O3 | 123.1 |
| C1-C2-C4 | 115.2 |
| O3-C2-C4 | 121.7 |
| C2-C4-O5 | 111.6 |
| C4-O5-C6 | 114.9 |
| O5-C6-N7 | 120.2 |
| O5-C6-C8 | 110.3 |
| N7-C6-C8 | 129.4 |
| C6-C8-C9 | 109.7 |
| C8-C9-C10 | 112.3 |
| C9-C10-O11 | 112.2 |

### CC(=O)NCC(=N)OCOC(F)(F)F

| bond | length (Å) |
| --- | --- |
| C1-C2 | 1.507 |
| C2=O3 | 1.215 |
| C2-N4 | 1.368 |
| N4-C5 | 1.437 |
| C5-C6 | 1.510 |
| C6=N7 | 1.264 |
| C6-O8 | 1.347 |
| O8-C9 | 1.415 |
| C9-O10 | 1.406 |
| O10-C11 | 1.346 |
| C11-F12 | 1.333 |
| C11-F13 | 1.337 |
| C11-F14 | 1.318 |

| angle | value (degrees) |
| --- | --- |
| C1-C2-O3 | 122.5 |
| C1-C2-N4 | 115.7 |
| O3-C2-N4 | 121.8 |
| C2-N4-C5 | 121.1 |
| N4-C5-C6 | 113.2 |
| C5-C6-N7 | 129.0 |
| C5-C6-O8 | 109.5 |
| N7-C6-O8 | 121.5 |
| C6-O8-C9 | 114.3 |
| O8-C9-O10 | 106.6 |
| C9-O10-C11 | 115.7 |
| O10-C11-F12 | 112.8 |
| O10-C11-F13 | 112.0 |
| O10-C11-F14 | 108.0 |

### CC(=O)NCC(=N)OCP(C)C

| bond | length (Å) |
| --- | --- |
| C1-C2 | 1.508 |
| C2=O3 | 1.215 |
| C2-N4 | 1.366 |
| N4-C5 | 1.438 |
| C5-C6 | 1.513 |
| C6=N7 | 1.265 |
| C6-O8 | 1.345 |
| O8-C9 | 1.436 |
| C9-P10 | 1.838 |
| P10-C11 | 1.835 |
| P10-C12 | 1.836 |

| angle | value (degrees) |
| --- | --- |
| C1-C2-O3 | 122.5 |
| C1-C2-N4 | 115.6 |
| O3-C2-N4 | 121.9 |
| C2-N4-C5 | 121.1 |
| N4-C5-C6 | 113.6 |
| C5-C6-N7 | 128.5 |
| C5-C6-O8 | 108.9 |
| N7-C6-O8 | 122.6 |
| C6-O8-C9 | 115.8 |
| O8-C9-P10 | 111.5 |
| C9-P10-C11 | 99.4 |
| C9-P10-C12 | 99.9 |
| C11-P10-C12 | 99.8 |